**Conformers, computed (gas phase, atoms numbered as in the SMILES, hydrogens last, ±0.1 kcal/mol)**

C#C/C=C/C=C\C=C\CC#N:

conformer: shape, energy above the lowest (kcal/mol)
- 1: C3-C4-C5-C6 180°; C5-C6-C7-C8 180°; C7-C8-C9-C10 0°, 0.00
- 2: C3-C4-C5-C6 180°; C5-C6-C7-C8 -180°; C7-C8-C9-C10 122°, 0.85
- 3: C3-C4-C5-C6 174°; C5-C6-C7-C8 -42°; C7-C8-C9-C10 -1°, 3.07
- 4: C3-C4-C5-C6 174°; C5-C6-C7-C8 -42°; C7-C8-C9-C10 -122°, 3.89
- 5: C3-C4-C5-C6 175°; C5-C6-C7-C8 -42°; C7-C8-C9-C10 122°, 3.92

C=C[C@H]([S@](C)=O)S(C)(=O)=O:

- 1: C1-C2-C3-S4 -142°; C2-C3-S4-C5 61°; C2-C3-S7-C8 50°, 0.00
- 2: C1-C2-C3-S4 -141°; C2-C3-S4-C5 148°; C2-C3-S7-C8 50°, 1.76
- 3: C1-C2-C3-S4 -104°; C2-C3-S4-C5 174°; C2-C3-S7-C8 -52°, 2.16
- 4: C1-C2-C3-S4 15°; C2-C3-S4-C5 152°; C2-C3-S7-C8 59°, 2.74
- 5: C1-C2-C3-S4 -121°; C2-C3-S4-C5 87°; C2-C3-S7-C8 -58°, 3.21

C=C[C@H]([S@@](C)=O)S(C)(=O)=O:

- 1: C1-C2-C3-S4 25°; C2-C3-S4-C5 166°; C2-C3-S7-C8 64°, 0.00
- 2: C1-C2-C3-S4 -120°; C2-C3-S4-C5 71°; C2-C3-S7-C8 -169°, 0.11
- 3: C1-C2-C3-S4 -139°; C2-C3-S4-C5 170°; C2-C3-S7-C8 55°, 0.30
- 4: C1-C2-C3-S4 -86°; C2-C3-S4-C5 -41°; C2-C3-S7-C8 -170°, 0.43
- 5: C1-C2-C3-S4 116°; C2-C3-S4-C5 -47°; C2-C3-S7-C8 -169°, 2.01